Relaxed molecules: computed positions (Å); atoms in the order of the SMILES, hydrogens last

**O[C@@H](/C=C/c1cccs1)c1ccc(Cl)cc1**

Positions:
O1 1.976 -1.511 -1.398
C2 0.894 -1.280 -0.504
C3 0.922 0.127 0.009
C4 1.081 0.428 1.303
C5 1.115 1.762 1.875
C6 1.345 2.082 3.190
C7 1.322 3.480 3.437
C8 1.072 4.200 2.304
S9 0.862 3.188 0.939
C10 -0.393 -1.564 -1.244
C11 -0.414 -1.772 -2.619
C12 -1.616 -2.009 -3.278
C13 -2.796 -2.037 -2.551
Cl14 -4.294 -2.339 -3.367
C15 -2.797 -1.832 -1.177
C16 -1.592 -1.595 -0.533
H17 2.777 -1.213 -0.960
H18 0.962 -1.965 0.349
H19 0.809 0.907 -0.739
H20 1.196 -0.380 2.021
H21 1.525 1.334 3.947
H22 1.483 3.928 4.404
H23 0.996 5.268 2.198
H24 0.513 -1.754 -3.172
H25 -1.638 -2.172 -4.345
H26 -3.727 -1.859 -0.629
H27 -1.586 -1.426 0.537

Double bond: C3=C4
Aromatic bonds: C5:C6, C5:S9, C6:C7, C7:C8, C8:S9, C10:C11, C10:C16, C11:C12, C12:C13, C13:C15, C15:C16

Angles: O1–C2–C3 111°, O1–C2–C10 108°, C3–C2–C10 111°, C2–C3–C4 123°, C3–C4–C5 126°, C4–C5–C6 127°, C4–C5–S9 123°, C6–C5–S9 111°, C5–C6–C7 113°, C6–C7–C8 112°, C7–C8–S9 112°, C5–S9–C8 92°, C2–C10–C11 122°, C2–C10–C16 119°, C11–C10–C16 119°, C10–C11–C12 120°, C11–C12–C13 119°, C12–C13–Cl14 120°, C12–C13–C15 121°, Cl14–C13–C15 119°, C13–C15–C16 119°, C10–C16–C15 121°

**C=C[C@@H](O/C=C/N)Oc1ccccc1**

Positions:
C1 2.727 1.408 -1.998
C2 2.076 0.421 -1.391
C3 0.737 0.622 -0.761
O4 -0.300 -0.037 -1.455
C5 -0.164 -1.412 -1.531
C6 -0.411 -2.034 -2.682
N7 -0.533 -3.424 -2.832
O8 0.844 0.168 0.569
C9 -0.127 0.555 1.458
C10 -1.327 1.157 1.095
C11 -2.230 1.520 2.094
C12 -1.952 1.277 3.431
C13 -0.753 0.660 3.778
C14 0.159 0.300 2.798
H15 2.310 2.405 -2.049
H16 3.692 1.249 -2.456
H17 2.491 -0.577 -1.333
H18 0.453 1.675 -0.778
H19 0.057 -1.924 -0.602
H20 -0.628 -1.450 -3.566
H21 -0.190 -3.942 -2.038
H22 -0.104 -3.766 -3.676
H23 -1.578 1.312 0.058
H24 -3.162 1.986 1.810
H25 -2.661 1.561 4.196
H26 -0.523 0.463 4.816
H27 1.099 -0.170 3.048

Double bonds: C1=C2, C5=C6
Aromatic bonds: C9:C10, C9:C14, C10:C11, C11:C12, C12:C13, C13:C14

Angles: C1–C2–C3 122°, C2–C3–O4 113°, C2–C3–O8 107°, O4–C3–O8 112°, C3–O4–C5 115°, O4–C5–C6 120°, C5–C6–N7 125°, C3–O8–C9 118°, O8–C9–C10 124°, O8–C9–C14 115°, C10–C9–C14 120°, C9–C10–C11 119°, C10–C11–C12 121°, C11–C12–C13 119°, C12–C13–C14 120°, C9–C14–C13 120°

**C=C(C)CNC(=O)CCN**

Positions:
C1 2.686 -2.500 1.045
C2 2.016 -1.355 0.909
C3 1.700 -0.451 2.062
C4 1.545 -0.892 -0.444
N5 0.103 -0.743 -0.513
C6 -0.513 0.463 -0.442
O7 0.104 1.515 -0.371
C8 -2.029 0.405 -0.437
C9 -2.642 1.756 -0.758
N10 -2.252 2.166 -2.103
H11 2.899 -3.128 0.189
H12 3.047 -2.830 2.009
H13 2.114 0.543 1.893
H14 0.621 -0.324 2.167
H15 2.095 -0.850 2.993
H16 1.958 0.091 -0.667
H17 1.871 -1.590 -1.215
H18 -0.467 -1.569 -0.521
H19 -2.367 -0.337 -1.162
H20 -2.345 0.074 0.556
H21 -2.344 2.470 0.015
H22 -3.727 1.661 -0.726
H23 -1.283 2.458 -2.083
H24 -2.793 2.969 -2.394

Double bonds: C1=C2, C6=O7

Angles: C1–C2–C3 123°, C1–C2–C4 121°, C3–C2–C4 116°, C2–C4–N5 113°, C4–N5–C6 123°, N5–C6–O7 123°, N5–C6–C8 115°, O7–C6–C8 123°, C6–C8–C9 112°, C8–C9–N10 110°

**C=C(C)[C@@H](CO)CC=O**

Positions:
C1 0.201 2.088 0.476
C2 -0.246 0.834 0.356
C3 -1.639 0.447 0.761
C4 0.665 -0.254 -0.165
C5 1.183 -1.111 0.992
O6 1.947 -0.362 1.913
C7 -0.020 -1.148 -1.205
C8 -0.503 -0.332 -2.370
O9 -1.654 -0.268 -2.726
H10 -0.428 2.872 0.875
H11 1.201 2.358 0.164
H12 -2.224 0.141 -0.107
H13 -2.146 1.282 1.238
H14 -1.632 -0.393 1.458
H15 1.536 0.221 -0.623
H16 1.845 -1.884 0.602
H17 0.343 -1.608 1.489
H18 1.448 0.432 2.124
H19 0.709 -1.874 -1.576
H20 -0.863 -1.691 -0.781
H21 0.277 0.248 -2.897

Double bonds: C1=C2, C8=O9

Angles: C1–C2–C3 122°, C1–C2–C4 120°, C3–C2–C4 118°, C2–C4–C5 110°, C2–C4–C7 113°, C5–C4–C7 110°, C4–C5–O6 112°, C4–C7–C8 111°, C7–C8–O9 124°